**Enthalpies of isomers, calculated (isolated molecules, 298.15 K)**

**C7H8O2S (±0.2 kcal/mol)**

isomer,enthalpy above the lowest of these (kcal/mol)
SCO/C=C/c1ccco1,0.4
SCO/C=C\c1ccco1,0.0

**C12H16NOP (±0.2 kcal/mol)**

isomer,enthalpy above the lowest of these (kcal/mol)
C=CO[C@@H](/C=C/P(C)C)c1ccncc1,0.2
C=CO[C@@H](/C=C\P(C)C)c1ccncc1,0.0

**C8H10O3 (±0.2 kcal/mol)**

isomer,enthalpy above the lowest of these (kcal/mol)
C=C(C)/C=C\C(=O)OCC=O,6.0
C=C(C)/C=C/C(=O)OCC=O,0.0

**C15H26 (±0.2 kcal/mol)**

isomer,enthalpy above the lowest of these (kcal/mol)
C1CC[C@@H]2CC[C@@H]3CCC[C@H]3CC[C@H]2C1,0.0
C1CC[C@@H]2CC[C@@H]3CCC[C@@H]3CC[C@H]2C1,2.2
C1CC[C@H]2CC[C@@H]3CCC[C@@H]3CC[C@H]2C1,2.9
C1CC[C@@H]2CC[C@H]3CCC[C@@H]3CC[C@H]2C1,1.5

**C7H7F3O (±0.2 kcal/mol)**

isomer,enthalpy above the lowest of these (kcal/mol)
C=C(/C=C/C(C)=O)C(F)(F)F,0.0
C=C(/C=C\C(C)=O)C(F)(F)F,5.4

**C5H8FNO3 (±0.2 kcal/mol)**

isomer,enthalpy above the lowest of these (kcal/mol)
O=C(CF)O/N=C\CCO,1.4
O=C(CF)O/N=C/CCO,0.0

**C15H16N6O2S (±1 kcal/mol)**

isomer,enthalpy above the lowest of these (kcal/mol)
CC(=O)Nc1cc(C)c(Nc2[nH]cc3ccnc(NO)c23)nc1S,0.0
ON[C@@H]1CCC[C@H]2[C@@H]1c1scnc1[C@@H]2Oc1cncc2nn[nH]c12,48.5
C#C[C@@]1(C(=O)Nc2cscn2)CC[C@H](CC(=O)Nc2cnc[nH]2)N1,4.0
C[C@@H](CN)C1(NC(=O)c2ccc3nc4snnc4nc3c2O)CC1,9.0
O=C(Nc1nnncc1OCc1cccc2c1NC2)[C@@H]1CNCS1,62.5
COc1nnc2c(O)c([C@@H](C)n3nc4c(n3)CSCC4)ccc2n1,18.4

**C5H9NO2 (±0.18 kcal/mol)**

isomer,enthalpy above the lowest of these (kcal/mol)
C/C=N/COC(C)=O,0.0
C/C=N\COC(C)=O,3.3